Computed positions (Å), relaxed molecules. Atoms in the order of the SMILES, hydrogens last

Positions:
C1 0.04 0.75 2.52
S2 1.36 0.67 1.36
O3 1.77 -0.69 1.23
O4 2.30 1.70 1.68
C5 0.60 1.15 -0.19
C6 -0.31 0.06 -0.70
O7 -1.36 -0.23 -0.18
O8 0.20 -0.56 -1.76
C9 -0.59 -1.68 -2.22
O10 -1.81 -1.29 -2.74
H11 -0.29 1.78 2.62
H12 -0.77 0.10 2.19
H13 0.46 0.39 3.46
H14 1.43 1.32 -0.86
H15 0.04 2.07 -0.03
H16 -0.70 -2.36 -1.37
H17 -0.01 -2.11 -3.01
H18 -2.37 -1.05 -1.99

Bonds of each atom but hydrogen, with their lengths:
C1: S2 1.76, H11 1.09, H12 1.09, H13 1.09
S2: C1 1.76, O3 1.43, O4 1.43, C5 1.79
O3: S2 1.43
O4: S2 1.43
C5: S2 1.79, C6 1.51, H14 1.08, H15 1.09
C6: C5 1.51, O7 1.21, O8 1.33
O7: C6 1.21
O8: C6 1.33, C9 1.45
C9: O8 1.45, O10 1.38, H16 1.09, H17 1.07
O10: C9 1.38, H18 0.97

Double bonds: S2=O3, S2=O4, C6=O7

SMILES: CS(=O)(=O)CC(=O)OCO


Positions:
C1 -0.39 1.20 1.57
C2 0.41 0.17 0.79
C3 0.06 -1.20 1.26
N4 -0.24 -2.28 1.57
N5 0.26 0.30 -0.65
C6 1.21 -0.54 -1.36
C7 -1.10 0.02 -1.11
H8 -0.13 1.15 2.63
H9 -0.14 2.19 1.19
H10 -1.46 1.04 1.48
H11 1.47 0.31 1.01
H12 1.15 -0.32 -2.42
H13 2.22 -0.31 -1.02
H14 1.02 -1.61 -1.21
H15 -1.81 0.69 -0.63
H16 -1.40 -1.01 -0.92
H17 -1.14 0.21 -2.18

Bonds of each atom but hydrogen, with their lengths:
C1: C2 1.52, H8 1.09, H9 1.09, H10 1.09
C2: C1 1.52, C3 1.49, N5 1.45, H11 1.09
C3: C2 1.49, N4 1.16
N4: C3 1.16
N5: C2 1.45, C6 1.45, C7 1.46
C6: N5 1.45, H12 1.08, H13 1.09, H14 1.10
C7: N5 1.46, H15 1.09, H16 1.09, H17 1.09

Triple bond: C3#N4

C2 [C@@H]: H11, C3, N5 clockwise seen from C1

SMILES: C[C@@H](C#N)N(C)C


Positions:
C1 -2.56 1.76 -0.57
Si2 -0.76 1.73 -0.09
C3 -0.39 3.05 1.18
C4 0.33 1.96 -1.59
C5 -0.34 0.06 0.68
C6 1.03 -0.03 1.38
C7 1.47 -1.49 1.20
C8 0.97 -1.86 -0.20
B9 0.80 -3.39 -0.57
O10 1.70 -4.27 -0.05
O11 -0.18 -3.82 -1.40
C12 -0.31 -1.05 -0.34
O13 -1.19 -1.28 -1.16
H14 -2.82 2.72 -1.04
H15 -2.77 0.96 -1.28
H16 -3.20 1.63 0.30
H17 -0.97 2.90 2.09
H18 0.66 3.06 1.45
H19 -0.65 4.04 0.79
H20 1.39 1.92 -1.34
H21 0.13 1.19 -2.34
H22 0.14 2.93 -2.06
H23 -1.15 -0.19 1.38
H24 0.99 0.27 2.42
H25 1.75 0.62 0.88
H26 0.98 -2.12 1.94
H27 2.54 -1.63 1.31
H28 1.65 -1.42 -0.95
H29 1.51 -5.17 -0.34
H30 -0.76 -3.08 -1.64

Bonds of each atom but hydrogen, with their lengths:
C1: Si2 1.86, H14 1.10, H15 1.09, H16 1.09
Si2: C1 1.86, C3 1.87, C4 1.87, C5 1.89
C3: Si2 1.87, H17 1.09, H18 1.08, H19 1.10
C4: Si2 1.87, H20 1.09, H21 1.09, H22 1.09
C5: Si2 1.89, C6 1.54, C12 1.51, H23 1.10
C6: C5 1.54, C7 1.54, H24 1.08, H25 1.09
C7: C6 1.54, C8 1.53, H26 1.09, H27 1.08
C8: C7 1.53, B9 1.58, C12 1.52, H28 1.10
B9: C8 1.58, O10 1.36, O11 1.35
O10: B9 1.36, H29 0.96
O11: B9 1.35, H30 0.97
C12: C5 1.51, C8 1.52, O13 1.22
O13: C12 1.22

Double bond: C12=O13

C8 [C@@H]: H28, B9, C12 clockwise seen from C7

SMILES: C[Si](C)(C)[C@@H]1CC[C@@H](B(O)O)C1=O


Positions:
C1 -0.74 -3.37 -1.79
O2 -0.61 -1.98 -1.59
C3 -1.35 -1.54 -0.47
C4 -1.18 -0.05 -0.31
C5 0.21 0.38 0.05
N6 1.31 -0.20 -0.17
O7 0.18 1.57 0.70
C8 1.45 2.09 1.04
C9 1.20 3.38 1.78
F10 2.37 3.92 2.13
F11 0.55 4.27 1.03
F12 0.49 3.19 2.90
H13 -0.16 -3.63 -2.66
H14 -0.37 -3.93 -0.92
H15 -1.79 -3.65 -1.95
H16 -1.00 -2.06 0.43
H17 -2.41 -1.78 -0.60
H18 -1.47 0.45 -1.24
H19 -1.86 0.31 0.46
H20 1.14 -1.06 -0.69
H21 1.99 1.40 1.69
H22 2.05 2.29 0.16

Bonds of each atom but hydrogen, with their lengths:
C1: O2 1.41, H13 1.08, H14 1.10, H15 1.10
O2: C1 1.41, C3 1.41
C3: O2 1.41, C4 1.51, H16 1.10, H17 1.09
C4: C3 1.51, C5 1.50, H18 1.09, H19 1.09
C5: C4 1.50, N6 1.26, O7 1.36
N6: C5 1.26, H20 1.02
O7: C5 1.36, C8 1.41
C8: O7 1.41, C9 1.51, H21 1.09, H22 1.08
C9: C8 1.51, F10 1.34, F11 1.33, F12 1.34
F10: C9 1.34
F11: C9 1.33
F12: C9 1.34

Double bond: C5=N6

SMILES: COCCC(=N)OCC(F)(F)F


Positions:
N1 2.75 -0.27 1.69
C2 2.12 0.00 0.77
C3 1.31 0.35 -0.40
C4 -0.17 0.24 -0.13
N5 -0.81 1.32 0.04
O6 -2.17 1.09 0.26
C7 -0.82 -1.12 -0.12
F8 -1.27 -1.40 -1.37
F9 0.12 -2.06 0.19
H10 1.52 1.38 -0.68
H11 1.58 -0.30 -1.23
H12 -2.52 1.97 0.39
H13 -1.64 -1.20 0.58

Bonds of each atom but hydrogen, with their lengths:
N1: C2 1.15
C2: N1 1.15, C3 1.47
C3: C2 1.47, C4 1.51, H10 1.09, H11 1.09
C4: C3 1.51, N5 1.27, C7 1.51
N5: C4 1.27, O6 1.40
O6: N5 1.40, H12 0.96
C7: C4 1.51, F8 1.36, F9 1.37, H13 1.08
F8: C7 1.36
F9: C7 1.37

Double bond: C4=N5
Triple bond: N1#C2

C4=N5 Z: C7 and O6 on the same side

SMILES: N#CC/C(=N/O)C(F)F


Positions:
C1 -0.42 -2.25 -1.68
C2 -0.54 -1.23 -0.56
C3 0.28 0.01 -0.85
O4 -0.20 0.59 -2.04
C5 0.18 1.04 0.26
O6 0.88 2.17 -0.14
O7 0.78 0.46 1.43
C8 0.27 0.88 2.60
F9 -0.99 0.49 2.79
F10 1.01 0.41 3.58
F11 0.26 2.23 2.69
H12 -1.00 -3.14 -1.44
H13 0.61 -2.56 -1.82
H14 -0.78 -1.84 -2.62
H15 -0.20 -1.65 0.38
H16 -1.58 -0.93 -0.43
H17 1.34 -0.25 -0.94
H18 0.28 1.42 -2.17
H19 -0.87 1.28 0.48
H20 0.70 2.89 0.46

Bonds of each atom but hydrogen, with their lengths:
C1: C2 1.52, H12 1.09, H13 1.08, H14 1.09
C2: C1 1.52, C3 1.51, H15 1.08, H16 1.09
C3: C2 1.51, O4 1.41, C5 1.52, H17 1.10
O4: C3 1.41, H18 0.97
C5: C3 1.52, O6 1.39, O7 1.44, H19 1.10
O6: C5 1.39, H20 0.95
O7: C5 1.44, C8 1.34
C8: O7 1.34, F9 1.33, F10 1.31, F11 1.35
F9: C8 1.33
F10: C8 1.31
F11: C8 1.35

C3 [C@@H]: H17, O4, C5 clockwise seen from C2
C5 [C@H]: H19, O6, O7 anticlockwise seen from C3

SMILES: CC[C@@H](O)[C@H](O)OC(F)(F)F